Tautomeric equilibria (computed, isolated molecules, 298.15 K, ±0.02 eV):

tautomer A: tautomer B; ΔH (A to B) (eV); ΔG (A to B) (eV)
C=CCCNC(=O)C(N)C(C)(C)C: C=CCCNC(O)C(=N)C(C)(C)C; 0.954; 0.941
C=CCCNC(=O)C(N)C(C)(C)C: C=CCCN=C(O)C(N)C(C)(C)C; 0.606; 0.605
C=CCCNC(=O)C(N)C(C)(C)C: C=CCCNC(O)=C(N)C(C)(C)C; 1.295; 1.309
C=CCNC(=O)C(N)Br: C=CCNC(O)=C(N)Br; 1.043; 1.058
C=CCNC(=O)C(N)Br: C=CCNC(O)C(=N)Br; 1.001; 1.016
C=CCNC(=O)C(N)Br: C=CCN=C(O)C(N)Br; 0.637; 0.667
C=CCNC(=O)C(N)C(=O)OC: C=CCN=C(O)C(N)C(=O)OC; 0.654; 0.660
C=CCNC(=O)C(N)C(=O)OC: C=CCNC(=O)C(N)=C(O)OC; 0.374; 0.416
C=CCNC(=O)C(N)C(=O)OC: C=CCNC(O)C(=N)C(=O)OC; 1.006; 1.013
C=CCNC(=O)C(N)C(=O)OC: C=CCNC(O)=C(N)C(=O)OC; 0.293; 0.320
C=CCNC(=O)C(N)C(C)(C)C: C=CCNC(O)=C(N)C(C)(C)C; 1.183; 1.179
C=CCNC(=O)C(N)C(C)(C)C: C=CCN=C(O)C(N)C(C)(C)C; 0.630; 0.633
C=CCNC(=O)C(N)C(C)(C)C: C=CCNC(O)C(=N)C(C)(C)C; 1.047; 1.039